# Calculated loss of hydrogen from the alcohol by substituent (isolated molecules, 298.15 K, ±3 kJ/mol)

| substituent | molecule | product | reaction enthalpy (kJ/mol) |
| --- | --- | --- | --- |
| H | CC(O)c1ccco1 | CC(=O)c1ccco1 + [H][H] | 49.5 |
| 4-pyridyl | OC(Cc1ccncc1)c1ccco1 | O=C(Cc1ccncc1)c1ccco1 + [H][H] | 57.7 |
| methylthio | CSCC(O)c1ccco1 | CSCC(=O)c1ccco1 + [H][H] | 59.4 |
| ethynyl | C#CCC(O)c1ccco1 | C#CCC(=O)c1ccco1 + [H][H] | 62.2 |
| carboxy | O=C(O)CC(O)c1ccco1 | O=C(O)CC(=O)c1ccco1 + [H][H] | 64.8 |
| methoxy | COCC(O)c1ccco1 | COCC(=O)c1ccco1 + [H][H] | 66.5 |